## Proton affinities, calculated (isolated molecules, 298.15 K, machine-learned potential, ±2 kJ/mol)

### COC(N)C(Cc1ncncc1C=NO)OCC(=O)c1nnco1

ion formed	atom	proton affinity (kJ/mol)
COC(N)C(Cc1[nH+]cncc1C=NO)OCC(=O)c1nnco1	N	983.5
COC([NH3+])C(Cc1ncncc1C=NO)OCC(=O)c1nnco1	N	964.7
COC(N)C(Cc1nc[nH+]cc1C=NO)OCC(=O)c1nnco1	N	960.1
C[OH+]C(N)C(Cc1ncncc1C=NO)OCC(=O)c1nnco1	O	902.4
COC(N)C(Cc1ncncc1C=NO)OCC(=O)c1n[nH+]co1	N	864.4

### CS(=O)(=O)c1cc[nH]c1

ion formed	atom	proton affinity (kJ/mol)
CS(=O)(=[OH+])c1cc[nH]c1	O	850.4

### CC(C)OC(=O)CCN

ion formed	atom	proton affinity (kJ/mol)
CC(C)OC(=O)CC[NH3+]	N	951.5